Conformers of C=C(C)[C@@H](O)[C@H](O)CCC#N, computed (isolated molecules, atoms numbered as in the SMILES, hydrogens last, from a machine-learned potential, ±0.004 eV)

conformer,shape,energy above the lowest (eV)
1,C1-C2-C4-O5 119°; C2-C4-O5-H18 -65°; C2-C4-C6-O7 178°; C4-C6-O7-H20 49°; C4-C6-C8-C9 62°; hydrogen bond O7-H···O5 2.22 Å,0.000
2,C1-C2-C4-O5 -35°; C2-C4-O5-H18 -52°; C2-C4-C6-O7 -180°; C4-C6-O7-H20 47°; C4-C6-C8-C9 177°; hydrogen bond O7-H···O5 2.17 Å,0.016
3,C1-C2-C4-O5 119°; C2-C4-O5-H18 -48°; C2-C4-C6-O7 -73°; C4-C6-O7-H20 -41°; C4-C6-C8-C9 -179°; hydrogen bond O7-H···O5 2.12 Å,0.028
4,C1-C2-C4-O5 -35°; C2-C4-O5-H18 -55°; C2-C4-C6-O7 -175°; C4-C6-O7-H20 45°; C4-C6-C8-C9 76°; hydrogen bond O7-H···O5 2.11 Å,0.044
5,C1-C2-C4-O5 119°; C2-C4-O5-H18 -50°; C2-C4-C6-O7 -74°; C4-C6-O7-H20 -41°; C4-C6-C8-C9 179°; hydrogen bond O7-H···O5 2.09 Å,0.045